Conformers (computed, gas phase, atoms numbered as in the SMILES, hydrogens last, machine-learned potential, ±0.4 kJ/mol)

**C[C@H](C[C@@H]1CO1)N=O**

conformer: shape | ΔE (kJ/mol)
1: C1-C2-C3-C4 64°; C2-C3-C4-C5 134°; C1-C2-N7-O8 121° | 0.00
2: C1-C2-C3-C4 -55°; C2-C3-C4-C5 152°; C1-C2-N7-O8 -1° | 0.22
3: C1-C2-C3-C4 65°; C2-C3-C4-C5 137°; C1-C2-N7-O8 -119° | 0.81
4: C1-C2-C3-C4 -57°; C2-C3-C4-C5 -90°; C1-C2-N7-O8 2° | 2.36
5: C1-C2-C3-C4 -52°; C2-C3-C4-C5 -93°; C1-C2-N7-O8 -110° | 5.33

**C[C@H](CCO)N=O**

1: C1-C2-C3-C4 -179°; C2-C3-C4-O5 -54°; C3-C4-O5-H16 79°; C1-C2-N6-O7 -144° | 0.00
2: C1-C2-C3-C4 175°; C2-C3-C4-O5 -65°; C3-C4-O5-H16 172°; C1-C2-N6-O7 -110° | 1.09
3: C1-C2-C3-C4 168°; C2-C3-C4-O5 -61°; C3-C4-O5-H16 176°; C1-C2-N6-O7 114° | 2.99
4: C1-C2-C3-C4 177°; C2-C3-C4-O5 -178°; C3-C4-O5-H16 -176°; C1-C2-N6-O7 -116° | 3.65
5: C1-C2-C3-C4 58°; C2-C3-C4-O5 56°; C3-C4-O5-H16 177°; C1-C2-N6-O7 -127° | 3.82